# Conformers of CS[C@@]1(Cl)C[C@@H](C(=O)N[C@@H]2CCCO2)C[C@H](S(C)(=O)=O)C1 (calculated, gas phase, atoms numbered as in the SMILES, hydrogens last, ±0.1 kcal/mol)

| conformer | shape | energy above the lowest (kcal/mol) |
| --- | --- | --- |
| 1 | C1-S2-C3-Cl4 59°; C5-C6-C7-O8 80°; C6-C7-N9-C10 -179°; C7-N9-C10-C11 -76°; C15-C16-S17-C18 60° | 0.00 |
| 2 | C1-S2-C3-Cl4 -61°; C5-C6-C7-O8 44°; C6-C7-N9-C10 -167°; C7-N9-C10-C11 -147°; C15-C16-S17-C18 83°; S2 on C3 equatorial; Cl4 on C3 axial; C7 on C6 equatorial; S17 on C16 axial | 0.88 |
| 3 | C1-S2-C3-Cl4 -69°; C5-C6-C7-O8 78°; C6-C7-N9-C10 -178°; C7-N9-C10-C11 -78°; C15-C16-S17-C18 60° | 0.91 |
| 4 | C1-S2-C3-Cl4 60°; C5-C6-C7-O8 81°; C6-C7-N9-C10 -178°; C7-N9-C10-C11 -66°; C15-C16-S17-C18 61° | 0.93 |
| 5 | C1-S2-C3-Cl4 61°; C5-C6-C7-O8 47°; C6-C7-N9-C10 -173°; C7-N9-C10-C11 -85°; C15-C16-S17-C18 82°; S2 on C3 equatorial; Cl4 on C3 axial; C7 on C6 equatorial; S17 on C16 axial | 1.23 |